Computed positions (Å) and forces (eV/Å, ±0.009), distorted molecules. Atoms in the order of the SMILES, hydrogens last

C=C[C@@H](OC(C)=O)C(=O)O:

Energy above the relaxed shape: 4.296 eV

atom x y z Fx Fy Fz
C1 2.054 1.499 -0.766 -5.106 -2.850 3.014
C2 1.125 1.590 0.336 2.482 -1.589 -6.707
C3 -0.119 0.804 0.397 2.997 -4.104 1.759
O4 -0.083 -0.201 -0.561 -0.734 -1.210 -3.191
C5 -1.281 -0.909 -0.822 0.565 1.715 9.203
C6 -1.058 -2.079 -1.658 -8.895 9.038 -6.335
O7 -2.129 -0.740 0.156 1.781 -0.861 -5.277
C8 -0.021 0.049 1.752 1.815 -2.294 1.276
O9 0.320 -1.099 1.968 -0.907 0.311 -1.600
O10 -0.009 0.854 2.785 -1.208 8.085 -10.774
H11 1.925 0.634 -1.466 0.348 1.123 0.699
H12 2.776 2.206 -0.892 1.927 1.581 -0.176
H13 1.147 2.425 0.872 0.270 3.122 2.564
H14 -1.031 1.202 0.352 -3.272 2.691 0.015
H15 -2.073 -2.444 -1.765 0.131 -0.769 -0.196
H16 -0.438 -2.692 -1.439 7.715 -7.217 3.385
H17 -0.802 -1.601 -2.683 -0.195 -1.132 1.324
H18 -0.005 0.538 3.539 0.287 -5.641 11.018

Fc1ccc(C/C=C/S)cc1:

Energy above the relaxed shape: 2.895 eV

atom x y z Fx Fy Fz
F1 -2.490 -3.168 0.652 -2.859 -6.079 1.153
C2 -1.860 -2.213 0.242 2.433 10.375 0.046
C3 -2.163 -0.923 0.975 1.057 -4.285 -1.645
C4 -1.406 0.154 0.625 -0.017 -0.427 -1.239
C5 -0.533 0.190 -0.493 0.040 -2.057 0.318
C6 0.185 1.356 -0.967 -0.618 5.014 8.059
C7 1.511 1.672 -0.168 -2.429 -6.572 1.424
C8 1.984 0.724 0.739 2.292 8.273 -3.525
S9 3.458 1.037 1.583 0.433 -1.957 1.591
C10 -0.240 -1.013 -1.163 -0.546 2.918 0.224
C11 -0.958 -2.097 -0.802 -0.932 -6.277 -0.462
H12 -2.899 -1.062 1.770 0.362 0.746 -0.100
H13 -1.598 0.997 1.183 -0.079 2.195 0.881
H14 -0.444 2.364 -0.633 1.091 -2.327 -1.387
H15 0.342 1.344 -1.919 0.863 0.103 -5.755
H16 2.006 2.523 -0.286 1.836 3.556 -0.822
H17 1.459 -0.060 0.884 -2.939 -5.510 1.343
H18 3.788 2.200 1.127 -0.050 1.149 -0.740
H19 0.413 -0.941 -2.029 -0.095 -0.519 0.224
H20 -0.829 -3.121 -1.312 0.158 1.684 0.411

CC(C)CC(=O)NC[N+](=O)[O-]:

Energy above the relaxed shape: 0.999 eV

atom x y z Fx Fy Fz
C1 -0.209 0.305 -1.891 -2.009 1.942 2.317
C2 0.002 -1.105 -1.353 -0.185 0.169 0.261
C3 0.823 -1.942 -2.324 0.005 0.063 -0.112
C4 0.687 -1.069 0.013 0.008 0.010 0.004
C5 -0.182 -0.409 1.054 0.014 -0.016 -0.050
O6 -1.327 -0.744 1.270 -0.029 -0.020 0.028
N7 0.417 0.592 1.792 0.022 0.020 0.008
C8 -0.366 1.347 2.682 0.019 0.013 0.046
N9 -1.180 2.435 1.985 -0.009 -0.012 0.024
O10 -1.970 3.026 2.698 -0.003 0.003 -0.006
O11 -0.974 2.649 0.805 -0.006 0.053 0.027
H12 0.752 0.804 -2.041 -0.118 0.169 0.182
H13 -0.981 1.098 -1.007 2.487 -2.520 -2.870
H14 -0.721 0.275 -2.852 -0.179 0.153 0.150
H15 -0.972 -1.575 -1.210 0.007 -0.005 -0.005
H16 0.953 -2.961 -1.962 -0.016 0.007 0.027
H17 0.337 -1.989 -3.298 0.010 -0.007 0.007
H18 1.813 -1.506 -2.468 0.013 0.001 0.000
H19 0.875 -2.087 0.361 0.006 0.000 -0.005
H20 1.654 -0.565 -0.065 -0.007 -0.003 -0.001
H21 1.264 0.996 1.434 -0.017 -0.006 0.002
H22 0.235 1.882 3.411 -0.013 -0.017 -0.025
H23 -1.107 0.724 3.170 0.000 0.006 -0.005

CC(C)/C=C/CS(C)(=O)=O:

Energy above the relaxed shape: 1.568 eV

atom x y z Fx Fy Fz
C1 -0.672 2.443 -0.851 -1.069 -1.815 2.794
C2 0.646 1.676 -0.684 0.590 1.463 -0.209
C3 1.688 2.707 -0.178 3.447 -3.489 -2.054
C4 0.569 0.559 0.328 -0.412 -3.061 -2.542
C5 0.744 -0.786 -0.164 -1.264 4.627 5.628
C6 0.614 -1.883 0.828 0.374 -0.753 0.663
S7 -0.626 -3.094 0.336 2.601 2.744 -3.863
C8 -2.061 -2.143 0.333 -2.300 -1.485 -0.653
O9 -0.352 -3.409 -1.066 -0.514 -0.021 1.551
O10 -0.575 -4.064 1.327 -0.814 -2.489 2.119
H11 -1.459 1.698 -1.151 0.517 1.172 -0.242
H12 -0.529 3.305 -1.441 -0.194 0.673 -1.121
H13 -0.993 2.824 0.174 0.277 -0.396 -1.094
H14 0.907 1.374 -1.742 0.112 -0.293 1.371
H15 1.845 3.499 -0.870 -0.212 0.945 -0.255
H16 1.568 2.971 0.806 -0.913 1.131 2.213
H17 2.777 2.183 -0.110 -2.299 0.916 -0.380
H18 0.200 0.862 1.361 0.749 -0.834 -1.302
H19 0.980 -0.990 -1.134 0.624 -0.383 -2.420
H20 0.367 -1.555 1.878 0.162 -0.137 -1.185
H21 1.547 -2.495 0.906 -0.681 0.273 -0.140
H22 -2.885 -2.813 0.017 0.511 0.024 0.109
H23 -2.122 -1.330 -0.342 0.777 0.678 -0.753
H24 -2.344 -1.817 1.282 -0.068 0.514 1.764